## Electron affinities of radicals (computed, isolated molecules, 298.15 K, machine-learned potential, ±0.6 kcal/mol)

radical: anion; electron affinity (kcal/mol)
- [NH]C(=O)CC(O)c1ccc(F)cc1: [NH-]C(=O)CC(O)c1ccc(F)cc1; 82.2
- NC(=O)[CH]C(O)c1ccc(F)cc1: NC(=O)[CH-]C(O)c1ccc(F)cc1; 50.1
- NC(=O)CC([O])c1ccc(F)cc1: NC(=O)CC([O-])c1ccc(F)cc1; 75.2
- NC([O])CBr: NC([O-])CBr; 60.4